Computed conformers (gas phase, atoms numbered as in the SMILES, hydrogens last, ±0.4 kJ/mol):

CO[C@@H]1CO[C@@H]2[C@@H]([C@@H](F)[C@H]1Cl)[C@H](C)CC[C@H]2Cl:

conformer: shape | energy above the lowest (kJ/mol)
1: C1-O2-C3-C4 -81°; O5 on C6 equatorial; C8 on C7 equatorial; C13 on C12 equatorial; Cl17 on C16 equatorial | 0.0
2: C1-O2-C3-C4 -163°; O5 on C6 equatorial; C8 on C7 equatorial; C13 on C12 equatorial; Cl17 on C16 equatorial | 0.9
3: C1-O2-C3-C4 -120°; O5 on C6 equatorial; C8 on C7 equatorial; C13 on C12 equatorial; Cl17 on C16 equatorial | 4.5
4: C1-O2-C3-C4 78°; O5 on C6 equatorial; C8 on C7 equatorial; C13 on C12 equatorial; Cl17 on C16 equatorial | 14.2
5: C1-O2-C3-C4 -120° | 16.5

CO[C@@H]1CO[C@@H]2[C@H]([C@@H](F)[C@H]1Cl)[C@@H](C)CC[C@H]2Cl:

1: C1-O2-C3-C4 -120° | 0.0
2: C1-O2-C3-C4 -96° | 5.4
3: C1-O2-C3-C4 -85° | 8.4
4: C1-O2-C3-C4 77° | 9.9

CO[C@@H]1CO[C@@H]2[C@H]([C@H](F)[C@@H]1Cl)[C@@H](C)CC[C@H]2Cl:

1: C1-O2-C3-C4 -171° | 0.0
2: C1-O2-C3-C4 -72° | 4.6
3: C1-O2-C3-C4 -172° | 10.9
4: C1-O2-C3-C4 -162°; O5 on C6 equatorial; C8 on C7 axial; C13 on C12 axial; Cl17 on C16 equatorial | 11.7
5: C1-O2-C3-C4 -162° | 11.8

CO[C@@H]1CO[C@@H]2CCNC[C@@H](C#Cc3nnc[nH]3)[C@@]12OC:

1: C1-O2-C3-C4 -80°; C11-C19-O20-C21 57° | 0.0
2: C1-O2-C3-C4 -86°; C11-C19-O20-C21 74° | 2.8
3: C1-O2-C3-C4 -172°; C11-C19-O20-C21 -179° | 3.2
4: C1-O2-C3-C4 -167°; C11-C19-O20-C21 174° | 6.7

CO[C@@H]1CO[C@H]2CCNC[C@H](C#Cc3nnc[nH]3)[C@@]21OC:

1: C1-O2-C3-C4 -71°; C11-C19-O20-C21 -62° | 0.0
2: C1-O2-C3-C4 -68°; C11-C19-O20-C21 -62° | 0.0
3: C1-O2-C3-C4 -151°; C11-C19-O20-C21 -61° | 1.8
4: C1-O2-C3-C4 -152°; C11-C19-O20-C21 -175° | 5.3
5: C1-O2-C3-C4 -91°; C11-C19-O20-C21 -66° | 13.3

CO[C@@H]1CO[C@@H]2OC[C@@H](NO)C[C@@]2([P@](C)[C@H](F)C(C)=O)C1:

1: C1-O2-C3-C4 -70°; C8-C9-N10-O11 -55°; C9-N10-O11-H33 -123°; C12-C13-P14-C15 -156°; C13-P14-C16-F17 -61°; O2 on C3 axial; O7 on C6 equatorial; C12 on C13 equatorial; P14 on C13 axial; O5 on C6 equatorial; N10 on C9 equatorial; P14 on C13 axial; C21 on C13 equatorial | 0.0
2: C1-O2-C3-C4 -150°; C8-C9-N10-O11 75°; C9-N10-O11-H33 -128°; C12-C13-P14-C15 -158°; C13-P14-C16-F17 -58°; O2 on C3 axial; O7 on C6 equatorial; C12 on C13 equatorial; P14 on C13 axial; O5 on C6 equatorial; N10 on C9 equatorial; P14 on C13 axial; C21 on C13 equatorial | 2.2
3: C1-O2-C3-C4 -154°; C8-C9-N10-O11 -166°; C9-N10-O11-H33 -125°; C12-C13-P14-C15 -169°; C13-P14-C16-F17 63°; O2 on C3 axial; O7 on C6 equatorial; C12 on C13 equatorial; P14 on C13 axial; O5 on C6 equatorial; N10 on C9 equatorial; P14 on C13 axial; C21 on C13 equatorial | 7.9
4: C1-O2-C3-C4 -71°; C8-C9-N10-O11 -70°; C9-N10-O11-H33 -53°; C12-C13-P14-C15 -156°; C13-P14-C16-F17 -61°; O2 on C3 axial; O7 on C6 equatorial; C12 on C13 equatorial; P14 on C13 axial; O5 on C6 equatorial; N10 on C9 equatorial; P14 on C13 axial; C21 on C13 equatorial | 10.5
5: C1-O2-C3-C4 -156°; C8-C9-N10-O11 -57°; C9-N10-O11-H33 -120°; C12-C13-P14-C15 -173°; C13-P14-C16-F17 60°; O2 on C3 axial; O7 on C6 equatorial; C12 on C13 equatorial; P14 on C13 axial; O5 on C6 equatorial; N10 on C9 equatorial; P14 on C13 axial; C21 on C13 equatorial | 15.2